Relaxed molecules, calculated positions (Å). Atoms in the order of the SMILES, hydrogens last

29
C9H18OSi
C 0.152 -3.148 1.323
C 1.067 -2.183 1.434
C 1.850 -1.951 2.691
C 1.367 -1.250 0.289
C 0.955 0.173 0.641
O 1.785 1.001 0.961
C -0.502 0.492 0.558
Si -0.915 1.373 -1.070
C -0.247 0.382 -2.505
C -0.133 3.060 -1.036
C -2.773 1.498 -1.191
H -0.063 -3.812 2.150
H -0.396 -3.302 0.403
H 2.919 -2.057 2.500
H 1.562 -2.655 3.469
H 1.700 -0.936 3.062
H 0.827 -1.574 -0.602
H 2.438 -1.235 0.080
H -0.764 1.182 1.362
H -1.107 -0.412 0.649
H -0.682 -0.618 -2.545
H -0.479 0.880 -3.448
H 0.837 0.276 -2.448
H -0.260 3.571 -1.991
H -0.578 3.682 -0.259
H 0.935 2.984 -0.825
H -3.187 2.034 -0.335
H -3.236 0.511 -1.224
H -3.068 2.037 -2.093

SMILES: C=C(C)CC(=O)C[Si](C)(C)C


21
C7H10O3S
C 0.165 1.977 -1.131
O -0.911 1.238 -0.570
C -0.536 0.376 0.477
O 0.018 1.067 1.556
C -1.825 -0.348 0.871
S -3.034 0.765 1.628
C 0.509 -0.603 0.041
C 1.722 -0.943 0.537
C 2.241 -1.949 -0.342
C 1.297 -2.138 -1.295
O 0.227 -1.325 -1.079
H 0.691 2.544 -0.363
H -0.279 2.657 -1.851
H 0.870 1.318 -1.640
H -0.721 1.510 1.995
H -1.595 -1.096 1.627
H -2.248 -0.837 -0.001
H -3.191 1.547 0.554
H 2.180 -0.520 1.412
H 3.185 -2.459 -0.271
H 1.230 -2.780 -2.153

SMILES: CO[C@@](O)(CS)c1ccco1


28
C8H17NOSi
C -1.081 -0.971 3.101
C 0.327 -0.869 2.537
C 0.396 -0.827 1.007
O 1.752 -0.727 0.587
C -0.184 -2.090 0.480
N -0.636 -3.089 0.112
C -0.342 0.366 0.408
Si 0.029 0.800 -1.401
C 0.094 -0.723 -2.474
C 1.632 1.746 -1.516
C -1.376 1.904 -1.950
H -1.595 -1.853 2.719
H -1.046 -1.049 4.186
H -1.673 -0.094 2.848
H 0.922 -1.722 2.879
H 0.823 0.037 2.889
H 2.256 -1.426 1.013
H -1.417 0.203 0.512
H -0.097 1.243 1.015
H -0.826 -1.305 -2.414
H 0.920 -1.375 -2.188
H 0.241 -0.431 -3.516
H 2.472 1.126 -1.205
H 1.612 2.632 -0.880
H 1.809 2.079 -2.541
H -2.330 1.376 -1.923
H -1.219 2.253 -2.972
H -1.463 2.785 -1.312

SMILES: CC[C@@](O)(C#N)C[Si](C)(C)C


22
C6H11NO4
C -0.149 -1.979 0.606
C 0.142 -0.580 1.139
C -0.531 -0.373 2.490
C -0.324 0.514 0.179
C 0.285 0.419 -1.212
C -0.167 1.537 -2.130
O 0.544 2.342 -2.658
O -1.502 1.491 -2.283
N 1.783 0.477 -1.150
O 2.283 1.290 -0.394
O 2.391 -0.300 -1.869
H 0.411 -2.203 -0.302
H -1.213 -2.094 0.390
H 0.123 -2.729 1.347
H 1.222 -0.476 1.277
H -0.329 0.623 2.884
H -1.612 -0.488 2.399
H -0.175 -1.102 3.216
H -1.406 0.450 0.053
H -0.093 1.494 0.595
H 0.054 -0.528 -1.693
H -1.734 2.213 -2.882

SMILES: CC(C)C[C@@H](C(=O)O)[N+](=O)[O-]


18
C5H10NOP
C -1.543 0.951 1.247
P -1.128 -0.245 -0.083
C -1.040 -1.782 0.921
C 0.680 0.122 -0.177
C 1.042 1.342 -1.067
C 1.724 0.322 -1.992
O 2.291 0.359 -3.049
N 1.427 -0.704 -1.131
H -1.473 1.968 0.862
H -0.881 0.850 2.109
H -2.570 0.788 1.571
H -0.629 -2.593 0.319
H -0.428 -1.652 1.814
H -2.045 -2.076 1.222
H 1.134 0.139 0.818
H 1.722 2.060 -0.617
H 0.198 1.848 -1.529
H 1.517 -1.700 -1.237

SMILES: CP(C)[C@@H]1CC(=O)N1


26
C10H11NO3Si
O -2.684 0.048 -0.814
C -1.678 0.714 -0.652
C -1.490 1.521 0.575
C -2.445 1.550 1.518
Si -4.074 0.616 1.439
C -0.559 0.724 -1.673
C 0.656 0.031 -1.108
C 0.586 -1.326 -0.784
C 1.679 -1.981 -0.239
C 2.842 -1.258 -0.020
N 4.003 -1.942 0.562
O 3.890 -3.132 0.817
O 5.011 -1.278 0.758
C 2.946 0.088 -0.328
C 1.840 0.728 -0.874
H -0.564 2.074 0.676
H -2.251 2.162 2.392
H -3.875 -0.842 1.444
H -4.774 0.977 2.693
H -4.912 1.060 0.314
H -0.312 1.757 -1.923
H -0.918 0.219 -2.567
H -0.334 -1.868 -0.956
H 1.643 -3.029 0.017
H 3.871 0.608 -0.142
H 1.903 1.778 -1.123

SMILES: O=C(/C=C\[SiH3])Cc1ccc([N+](=O)[O-])cc1